Computed positions (Å) and forces (kcal/mol/Å, ±0.2), distorted molecules. Atoms in the order of the SMILES, hydrogens last

CS/C=C\[C@H](C=O)SC

Energy above the relaxed shape: 10.1 kcal/mol

{"atoms": ["C", "S", "C", "C", "C", "C", "O", "S", "C", "H", "H", "H", "H", "H", "H", "H", "H", "H", "H"],
 "positions": [[2.056, 2.911, 1.088], [1.746, 1.321, 0.297], [0.091, 1.079, 0.795], [-0.773, 0.293, 0.142], [-0.449, -0.396, -1.136], [-1.655, -0.904, -1.882], [-2.837, -1.121, -1.316], [0.602, -1.888, -0.953], [-0.374, -2.798, 0.257], [1.891, 2.839, 2.161], [3.101, 3.151, 0.908], [1.43, 3.689, 0.662], [-0.203, 1.574, 1.713], [-1.764, 0.135, 0.546], [0.151, 0.244, -1.789], [-1.469, -1.163, -2.937], [-0.416, -2.254, 1.197], [-1.38, -2.988, -0.111], [0.142, -3.743, 0.41]],
 "forces": [[0.9, -0.2, -0.1], [0.0, 0.1, 0.1], [-0.4, -0.5, -0.6], [0.6, 1.0, 1.6], [-10.8, -1.5, 0.5], [-112.2, -20.2, 56.3], [131.7, 23.2, -62.3], [-1.1, -1.1, -0.2], [0.2, -0.2, 0.3], [-0.2, 0.0, 0.1], [-0.3, 0.0, 0.0], [-0.3, 0.3, -0.2], [0.1, -0.1, -0.2], [-0.4, -0.3, -0.3], [-0.6, -0.3, -0.5], [-7.3, -0.6, 6.0], [0.1, 0.2, 0.0], [-0.1, 0.2, -0.2], [0.1, -0.1, -0.2]]}

N[C@@H]1CC[C@H](c2ccc([N+](=O)[O-])cc2)CC1

Energy above the relaxed shape: 49.4 kcal/mol

{"atoms": ["N", "C", "C", "C", "C", "C", "C", "C", "C", "N", "O", "O", "C", "C", "C", "C", "H", "H", "H", "H", "H", "H", "H", "H", "H", "H", "H", "H", "H", "H", "H", "H"],
 "positions": [[1.285, 0.035, -4.374], [1.064, -0.188, -2.931], [-0.458, -0.425, -2.706], [-0.603, -0.844, -1.166], [0.348, -0.245, -0.344], [-0.189, -0.254, 1.101], [-1.248, 0.61, 1.506], [-1.695, 0.785, 2.736], [-1.094, -0.011, 3.759], [-1.631, 0.038, 5.139], [-2.635, 0.726, 5.339], [-1.132, -0.756, 5.968], [-0.056, -0.941, 3.466], [0.421, -0.899, 2.163], [0.812, 1.19, -0.878], [1.534, 1.015, -2.118], [1.083, -0.876, -4.991], [2.224, 0.277, -4.537], [1.626, -1.121, -2.593], [-0.782, -1.27, -3.343], [-0.932, 0.453, -2.909], [-0.626, -1.937, -1.186], [-1.622, -0.554, -0.964], [1.332, -0.797, -0.27], [-1.677, 1.363, 0.753], [-2.439, 1.393, 3.051], [0.365, -1.545, 4.236], [1.3, -1.612, 1.818], [-0.1, 1.687, -0.974], [1.428, 1.679, -0.184], [1.342, 1.944, -2.775], [2.581, 0.941, -2.002]],
 "forces": [[-42.8, -56.2, -27.0], [-11.8, -34.3, -18.7], [71.7, -73.2, 35.8], [-76.5, -40.4, -123.9], [98.0, 41.1, 97.5], [-2.6, 45.7, 22.3], [6.1, 39.0, -113.2], [48.0, -67.2, 83.7], [13.2, -19.2, -10.5], [-9.0, -32.6, 4.7], [22.1, -4.2, 0.1], [-11.7, 32.3, -21.3], [-32.2, 51.3, 2.8], [52.2, -70.5, -44.7], [-28.8, -61.0, 46.8], [-12.4, 27.9, -87.8], [14.4, 59.6, 47.9], [32.6, 6.6, -7.9], [-14.8, 22.1, -3.4], [-2.0, 16.1, 5.4], [-36.9, 52.4, -16.7], [6.7, 1.7, 11.2], [-8.1, 4.1, 15.8], [-24.1, 1.7, -5.4], [12.8, -34.6, 17.7], [-49.7, 46.8, 10.1], [4.7, -5.1, 6.2], [-38.9, 33.3, 26.7], [-29.5, 31.5, -9.3], [11.8, 14.8, 29.2], [9.8, -29.5, 17.2], [27.6, 0.2, 8.6]]}

C/C(=C\[Si](C)(C)C)CN

Energy above the relaxed shape: 22.6 kcal/mol

{"atoms": ["C", "C", "C", "Si", "C", "C", "C", "C", "N", "H", "H", "H", "H", "H", "H", "H", "H", "H", "H", "H", "H", "H", "H", "H", "H", "H"],
 "positions": [[-0.562, -0.823, -1.997], [0.598, -0.916, -1.048], [0.656, -0.28, 0.132], [-0.61, 0.845, 0.912], [-0.938, 2.351, -0.149], [-2.219, -0.056, 1.233], [0.106, 1.404, 2.545], [1.707, -1.808, -1.566], [2.896, -1.989, -0.755], [-0.978, -1.815, -2.187], [-0.235, -0.428, -2.96], [-1.36, -0.189, -1.623], [1.835, -0.492, 0.888], [-0.01, 2.884, -0.359], [-1.612, 3.04, 0.365], [-1.395, 2.092, -1.105], [-2.918, 0.587, 1.77], [-2.048, -0.945, 1.843], [-2.703, -0.376, 0.31], [1.039, 1.949, 2.396], [0.316, 0.554, 3.195], [-0.584, 2.064, 3.073], [1.28, -2.795, -1.765], [2.018, -1.427, -2.543], [3.336, -1.097, -0.574], [2.651, -2.379, 0.145]],
 "forces": [[-1.3, 0.4, 1.0], [9.2, 0.2, 8.4], [69.8, -13.3, 43.5], [3.7, 1.0, 5.4], [0.1, -0.9, -1.1], [0.5, -1.1, -0.2], [-1.0, 0.5, 0.3], [3.6, -2.5, 0.6], [-0.4, -2.0, -4.0], [0.4, 0.2, 0.6], [0.6, 0.3, 0.1], [-0.6, 0.3, 0.0], [-85.1, 15.4, -54.3], [0.3, 0.3, 0.0], [0.1, -0.3, 0.2], [0.2, 0.2, 0.2], [0.3, 0.3, -0.2], [0.0, 0.3, -0.2], [-0.2, -0.2, -0.1], [0.2, -0.2, -0.3], [0.0, -0.1, -0.5], [-0.1, 0.1, 0.1], [-0.2, 0.4, 0.2], [-0.1, 0.5, 0.0], [0.1, 0.2, 0.2], [-0.1, 0.1, 0.2]]}